Molecules in contact (computed, isolated molecules, best geometry found, against the relaxed molecules far apart, ±0.4 kJ/mol):

pair: binding energy (kJ/mol)
- C#CC[C@@H](C)N with aniline, Nc1ccccc1: 23.8